Electron affinities of radicals, calculated (gas phase, 298.15 K, ±2 kJ/mol)

radical	anion	electron affinity (kJ/mol)
[NH]CC1CCCC(O)O1	[NH-]CC1CCCC(O)O1	90.7
[NH]CC1CCCC(S)O1	[NH-]CC1CCCC(S)O1	95.6
NCC1CCCC([S])O1	NCC1CCCC([S-])O1	225.7
NCC1CCCC([O])O1	NCC1CCCC([O-])O1	244.4